Reaction thermochemistry (calculated, isolated molecules, 298.15 K, machine-learned potential, ±3 kJ/mol)

reaction: ΔH (kJ/mol); Gibbs energy of reaction (kJ/mol)
CS(=O)(=O)c1cccnc1O + chlorine (ClCl) = O=S(=O)(CCl)c1cccnc1O + hydrogen chloride (Cl): -94.9; -93.3
CS(=O)(=O)c1cccnc1O + chlorine (ClCl) = CS(=O)(=O)c1c(Cl)ccnc1O + hydrogen chloride (Cl): -103.1; -99.9
CS(=O)(=O)c1cccnc1O + nitric acid (O[N+](=O)[O-]) = CS(=O)(=O)c1ccc([N+](=O)[O-])nc1O + water (O): -109.6; -104.2
CS(=O)(=O)c1cccnc1O + nitric acid (O[N+](=O)[O-]) = CS(=O)(=O)c1c([N+](=O)[O-])ccnc1O + water (O): -86.1; -79.2
CS(=O)(=O)c1cccnc1P(=O)(O)O + chlorine (ClCl) = CS(=O)(=O)c1cc(Cl)cnc1P(=O)(O)O + hydrogen chloride (Cl): -112.4; -110.6
CS(=O)(=O)c1cccnc1P(=O)(O)O + chlorine (ClCl) = O=P(O)(O)c1ncccc1S(=O)(=O)CCl + hydrogen chloride (Cl): -96.9; -94.6
CS(=O)(=O)c1cccnc1P(=O)(O)O + nitric acid (O[N+](=O)[O-]) = CS(=O)(=O)c1ccc([N+](=O)[O-])nc1P(=O)(O)O + water (O): -104.8; -99.5
CS(=O)(=O)c1cccnc1P(=O)(O)O + chlorine (ClCl) = CS(=O)(=O)c1c(Cl)ccnc1P(=O)(O)O + hydrogen chloride (Cl): -89.1; -86.4